Calculated acidities of COC(=O)CCO (gas phase, 298.15 K, ±0.4 kcal/mol)

ion formed: atom; deprotonation enthalpy (kcal/mol)
COC(=O)[CH-]CO: C; 365.4
COC(=O)CC[O-]: O; 371.2